Calculated conformers (gas phase, atoms numbered as in the SMILES, hydrogens last, machine-learned potential, ±0.1 kcal/mol):

O=C(CC(F)F)[C@@H]1CCNC[C@H]1CCc1ccnc2scnc12:

conformer  shape                                                                                                                                         energy above the lowest (kcal/mol)
1          O1-C2-C3-C4 81°; C2-C3-C4-F5 -177°; O1-C2-C7-C8 93°; C11-C12-C13-C14 -74°; C12-C13-C14-C15 -58°; C2 on C7 equatorial; C13 on C12 equatorial   0.00
2          O1-C2-C3-C4 73°; C2-C3-C4-F5 62°; O1-C2-C7-C8 89°; C11-C12-C13-C14 -149°; C12-C13-C14-C15 61°; C2 on C7 equatorial; C13 on C12 equatorial     0.95
3          O1-C2-C3-C4 86°; C2-C3-C4-F5 169°; O1-C2-C7-C8 97°; C11-C12-C13-C14 55°; C12-C13-C14-C15 175°; C2 on C7 equatorial; C13 on C12 equatorial     1.09
4          O1-C2-C3-C4 -74°; C2-C3-C4-F5 177°; O1-C2-C7-C8 62°; C11-C12-C13-C14 -63°; C12-C13-C14-C15 -176°; C2 on C7 equatorial; C13 on C12 equatorial  1.61
5          O1-C2-C3-C4 99°; C2-C3-C4-F5 -51°; O1-C2-C7-C8 94°; C11-C12-C13-C14 -95°; C12-C13-C14-C15 64°; C2 on C7 equatorial; C13 on C12 equatorial     2.76

O=C(CC(F)F)NCN(CC(F)F)c1nn[nH]n1:

conformer  shape                                                                                     energy above the lowest (kcal/mol)
1          O1-C2-C3-C4 58°; C2-C3-C4-F5 66°; O1-C2-N7-C8 -8°; C2-N7-C8-N9 -76°; N7-C8-N9-C10 98°     0.00
2          O1-C2-C3-C4 60°; C2-C3-C4-F5 -176°; O1-C2-N7-C8 -7°; C2-N7-C8-N9 -74°; N7-C8-N9-C10 105°  1.74
3          O1-C2-C3-C4 -90°; C2-C3-C4-F5 -69°; O1-C2-N7-C8 9°; C2-N7-C8-N9 104°; N7-C8-N9-C10 -96°   2.04
4          O1-C2-C3-C4 148°; C2-C3-C4-F5 65°; O1-C2-N7-C8 2°; C2-N7-C8-N9 80°; N7-C8-N9-C10 -100°    2.15
5          O1-C2-C3-C4 -60°; C2-C3-C4-F5 178°; O1-C2-N7-C8 4°; C2-N7-C8-N9 91°; N7-C8-N9-C10 -73°    2.60

O=C(CC(F)F)c1ccnnn1:

conformer  shape                                                  energy above the lowest (kcal/mol)
1          O1-C2-C3-C4 12°; C2-C3-C4-F5 72°; O1-C2-C7-C8 -2°      0.00
2          O1-C2-C3-C4 -118°; C2-C3-C4-F5 51°; O1-C2-C7-C8 6°     0.25
3          O1-C2-C3-C4 92°; C2-C3-C4-F5 -61°; O1-C2-C7-C8 -14°    1.62
4          O1-C2-C3-C4 0°; C2-C3-C4-F5 60°; O1-C2-C7-C8 0°        2.31
5          O1-C2-C3-C4 69°; C2-C3-C4-F5 -178°; O1-C2-C7-C8 -144°  6.11

O=C(CC(F)F)c1nnc(S)s1:

conformer  shape                                                                        energy above the lowest (kcal/mol)
1          O1-C2-C3-C4 21°; C2-C3-C4-F5 70°; O1-C2-C7-N8 179°; N9-C10-S11-H16 0°        0.00
2          O1-C2-C3-C4 116°; C2-C3-C4-F5 -172°; O1-C2-C7-N8 177°; N9-C10-S11-H16 0°     0.17
3          O1-C2-C3-C4 22°; C2-C3-C4-F5 71°; O1-C2-C7-N8 -179°; N9-C10-S11-H16 180°     0.94
4          O1-C2-C3-C4 -115°; C2-C3-C4-F5 54°; O1-C2-C7-N8 -178°; N9-C10-S11-H16 -179°  1.07

O=C(C[C@@H](NO)S(=O)(=O)c1nnno1)c1ccccn1:

conformer  shape                                                                                                                     energy above the lowest (kcal/mol)
1          O1-C2-C3-C4 -99°; C2-C3-C4-N5 42°; C3-C4-N5-O6 60°; C4-N5-O6-H25 -99°; C3-C4-S7-O8 -175°; hydrogen bond O6-H···O1 2.21 Å  0.00
2          O1-C2-C3-C4 7°; C2-C3-C4-N5 65°; C3-C4-N5-O6 34°; C4-N5-O6-H25 100°; C3-C4-S7-O8 -71°                                     0.61
3          O1-C2-C3-C4 16°; C2-C3-C4-N5 79°; C3-C4-N5-O6 -178°; C4-N5-O6-H25 117°; C3-C4-S7-O8 -82°                                  1.34
4          O1-C2-C3-C4 0°; C2-C3-C4-N5 170°; C3-C4-N5-O6 63°; C4-N5-O6-H25 76°; C3-C4-S7-O8 -143°; hydrogen bond O6-H···O8 2.23 Å    1.84
5          O1-C2-C3-C4 -29°; C2-C3-C4-N5 154°; C3-C4-N5-O6 177°; C4-N5-O6-H25 118°; C3-C4-S7-O8 -85°                                 1.98

O=C(CC(O)(O)C1CC1)[C@@H]1CCC[C@@H]2CCCN[C@@H]21:

conformer  shape                                                                                                                                                                                                                                                               energy above the lowest (kcal/mol)
1          O1-C2-C3-C4 36°; C2-C3-C4-O5 -173°; C3-C4-O5-H22 -175°; C3-C4-O6-H23 39°; C3-C4-C7-C8 -166°; C2 on C10 equatorial; C15 on C14 equatorial; N18 on C19 axial; C13 on C14 axial; C10 on C19 equatorial; hydrogen bond O6-H···O1 1.89 Å                                 0.00
2          O1-C2-C3-C4 -10°; C2-C3-C4-O5 -61°; C3-C4-O5-H22 65°; C3-C4-O6-H23 -54°; C3-C4-C7-C8 -151°; C2 on C10 equatorial; C15 on C14 equatorial; N18 on C19 axial; C13 on C14 axial; C10 on C19 equatorial; hydrogen bond O5-H···O1 2.27 Å; hydrogen bond O6-H···O1 2.06 Å  0.86
3          O1-C2-C3-C4 88°; C2-C3-C4-O5 -23°; C3-C4-O5-H22 57°; C3-C4-O6-H23 -171°; C3-C4-C7-C8 -145°; C2 on C10 equatorial; C15 on C14 equatorial; N18 on C19 axial; C13 on C14 axial; C10 on C19 equatorial; hydrogen bond O5-H···N18 1.87 Å                                 1.00
4          O1-C2-C3-C4 58°; C2-C3-C4-O5 -62°; C3-C4-O5-H22 37°; C3-C4-O6-H23 -157°; C3-C4-C7-C8 -150°; C2 on C10 equatorial; C15 on C14 equatorial; N18 on C19 axial; C13 on C14 axial; C10 on C19 equatorial; hydrogen bond O5-H···O1 1.92 Å                                  1.69
5          O1-C2-C3-C4 -46°; C2-C3-C4-O5 61°; C3-C4-O5-H22 -43°; C3-C4-O6-H23 178°; C3-C4-C7-C8 -157°; hydrogen bond O5-H···O1 1.90 Å; hydrogen bond N18-H···O1 2.24 Å                                                                                                         5.18